Vibrations (calculated, gas phase, harmonic)

C[C@H]1C[C@H]2NCC[C@@]2(CS(N)(=O)=O)O1, C8H16N2O3S:

Frequencies (harmonic, cm-1): 64, 76, 80, 117, 158, 204, 232, 247, 267, 296, 310, 344, 354, 430, 442, 454, 468, 501, 546, 569, 595, 610, 688, 710, 772, 803, 816, 844, 868, 881, 908, 940, 953, 964, 996, 1028, 1029, 1071, 1089, 1118, 1119, 1138, 1162, 1166, 1168, 1200, 1220, 1229, 1249, 1267, 1286, 1304, 1317, 1353, 1362, 1388, 1397, 1403, 1413, 1427, 1442, 1450, 1478, 1491, 1493, 1504, 1532, 1603, 2980, 3040, 3043, 3055, 3058, 3065, 3106, 3108, 3118, 3122, 3124, 3126, 3130, 3484, 3536, 3614
Zero-point energy: 670.6 kJ/mol
Entropy at 298.15 K (vibrations below 60 cm^-1 counted as 60): 474.4 J/(mol K)
Rotational constants (GHz): 0.983, 0.519, 0.427

C[C@H]1C[C@@H]2NCC[C@@]2(CS(N)(=O)=O)O1, C8H16N2O3S:

Frequencies (harmonic, cm-1): 56, 72, 104, 140, 155, 189, 209, 231, 252, 279, 288, 324, 382, 398, 431, 448, 485, 506, 526, 581, 609, 635, 682, 694, 776, 807, 819, 820, 878, 887, 907, 914, 927, 945, 984, 1001, 1052, 1073, 1095, 1110, 1123, 1140, 1146, 1180, 1191, 1197, 1213, 1238, 1248, 1263, 1278, 1300, 1326, 1341, 1359, 1377, 1393, 1399, 1421, 1430, 1444, 1452, 1493, 1503, 1513, 1519, 1534, 1571, 2938, 3040, 3044, 3048, 3075, 3082, 3091, 3093, 3121, 3124, 3129, 3154, 3161, 3509, 3552, 3626
Zero-point energy: 670.2 kJ/mol
Entropy at 298.15 K (vibrations below 60 cm^-1 counted as 60): 475.8 J/(mol K)
Rotational constants (GHz): 0.888, 0.556, 0.418

C[C@H]1C[C@H]2O[C@H](O)O[C@]2([C@@H](O)[C@H]2[C@@H]3CN[C@H](CCO)S[C@@H]32)C1, C15H25NO5S:

Frequencies (harmonic, cm-1): 22, 32, 36, 56, 65, 78, 102, 134, 156, 163, 176, 195, 211, 231, 238, 249, 258, 281, 282, 291, 313, 315, 348, 371, 378, 413, 417, 434, 460, 467, 479, 502, 530, 570, 602, 644, 662, 692, 705, 748, 751, 781, 804, 813, 829, 855, 876, 896, 913, 925, 929, 947, 971, 974, 980, 1015, 1018, 1033, 1047, 1057, 1066, 1090, 1099, 1103, 1107, 1118, 1130, 1139, 1147, 1154, 1163, 1175, 1194, 1200, 1216, 1222, 1228, 1235, 1252, 1261, 1276, 1283, 1294, 1303, 1313, 1321, 1331, 1346, 1362, 1366, 1374, 1376, 1385, 1386, 1395, 1407, 1410, 1420, 1424, 1455, 1470, 1471, 1481, 1489, 1492, 1501, 1504, 1514, 1515, 1517, 2949, 3007, 3023, 3034, 3035, 3040, 3042, 3069, 3071, 3083, 3086, 3093, 3103, 3113, 3124, 3125, 3131, 3139, 3139, 3148, 3150, 3505, 3818, 3821, 3842
Zero-point energy: 1058.0 kJ/mol
Entropy at 298.15 K (vibrations below 60 cm^-1 counted as 60): 640.0 J/(mol K)
Rotational constants (GHz): 0.514, 0.129, 0.114

C[C@H]1C[C@H]2O[C@H](O)O[C@@]2([C@@H](O)[C@@H]2[C@H]3CN[C@H](CCO)S[C@H]32)C1, C15H25NO5S:

Frequencies (harmonic, cm-1): 19, 25, 40, 54, 59, 75, 126, 137, 149, 154, 176, 198, 218, 232, 238, 258, 265, 288, 304, 315, 347, 371, 382, 402, 410, 426, 441, 445, 491, 502, 514, 537, 598, 606, 670, 672, 684, 715, 727, 763, 782, 801, 819, 853, 858, 870, 877, 919, 935, 944, 947, 953, 975, 980, 989, 1006, 1012, 1030, 1047, 1073, 1079, 1092, 1097, 1106, 1110, 1113, 1134, 1140, 1147, 1160, 1170, 1171, 1175, 1209, 1213, 1225, 1232, 1247, 1261, 1262, 1267, 1286, 1299, 1308, 1317, 1326, 1340, 1354, 1356, 1362, 1365, 1374, 1387, 1393, 1394, 1399, 1401, 1409, 1419, 1465, 1478, 1482, 1482, 1492, 1492, 1498, 1502, 1504, 1507, 1522, 2986, 2987, 3008, 3032, 3034, 3040, 3044, 3049, 3050, 3064, 3087, 3091, 3107, 3107, 3112, 3114, 3116, 3117, 3148, 3150, 3162, 3487, 3687, 3692, 3791
Zero-point energy: 1061.6 kJ/mol
Entropy at 298.15 K (vibrations below 60 cm^-1 counted as 60): 629.7 J/(mol K)
Rotational constants (GHz): 0.482, 0.132, 0.118

C[C@H]1C[C@H]2O[C@@H](O)O[C@]2([C@@H](O)[C@@H]2[C@H]3CN[C@@H](CCO)S[C@H]32)C1, C15H25NO5S:

Frequencies (harmonic, cm-1): 16, 29, 39, 72, 92, 104, 126, 141, 165, 184, 196, 210, 223, 236, 242, 274, 282, 304, 319, 326, 368, 383, 387, 411, 416, 430, 440, 472, 491, 500, 520, 598, 605, 615, 639, 680, 697, 715, 720, 728, 754, 774, 788, 814, 840, 854, 872, 887, 888, 915, 938, 951, 955, 975, 994, 1009, 1021, 1026, 1045, 1048, 1071, 1081, 1108, 1110, 1113, 1126, 1141, 1145, 1160, 1169, 1178, 1182, 1200, 1208, 1218, 1227, 1227, 1237, 1260, 1268, 1272, 1287, 1289, 1316, 1320, 1337, 1342, 1347, 1360, 1360, 1361, 1379, 1389, 1393, 1400, 1418, 1423, 1441, 1464, 1469, 1480, 1487, 1491, 1495, 1500, 1502, 1503, 1507, 1521, 1523, 2942, 2978, 2987, 3034, 3034, 3042, 3048, 3049, 3054, 3087, 3087, 3092, 3094, 3106, 3108, 3111, 3116, 3166, 3169, 3184, 3190, 3481, 3688, 3733, 3793
Zero-point energy: 1064.2 kJ/mol
Entropy at 298.15 K (vibrations below 60 cm^-1 counted as 60): 613.8 J/(mol K)
Rotational constants (GHz): 0.485, 0.150, 0.138

C[C@H]1C[C@H]2O[C@H]([N+](=O)[O-])[C@H](C(F)(F)F)[C@@]2(C(N)=O)C1, C10H13F3N2O4:

Frequencies (harmonic, cm-1): 37, 59, 83, 95, 99, 116, 122, 153, 180, 215, 222, 240, 259, 292, 308, 333, 350, 362, 426, 434, 469, 496, 510, 535, 547, 569, 595, 618, 647, 671, 707, 748, 772, 776, 847, 863, 881, 897, 910, 929, 956, 970, 1004, 1050, 1064, 1104, 1113, 1123, 1155, 1162, 1176, 1178, 1186, 1223, 1235, 1274, 1289, 1301, 1308, 1318, 1334, 1340, 1352, 1373, 1376, 1385, 1404, 1405, 1418, 1420, 1478, 1498, 1504, 1509, 1620, 1649, 1760, 3022, 3030, 3036, 3051, 3080, 3104, 3112, 3117, 3132, 3140, 3153, 3562, 3696
Zero-point energy: 643.8 kJ/mol
Entropy at 298.15 K (vibrations below 60 cm^-1 counted as 60): 547.1 J/(mol K)
Rotational constants (GHz): 0.587, 0.340, 0.292